Molecules relaxed and distorted, calculated positions (Å). Atoms in the order of the SMILES, hydrogens last

CC(=O)N[C@H]1CC[C@@H]([SiH3])C1=O

110.0 kcal/mol higher:
atom x y z
C1 -3.461 -1.237 -1.689
C2 -2.263 -1.214 -0.459
O3 -2.457 -2.073 0.386
N4 -1.450 -0.278 -0.512
C5 -0.486 -0.114 0.406
C6 0.550 -1.006 0.612
C7 1.542 -0.384 1.477
C8 1.658 1.062 0.947
Si9 2.943 1.518 -0.355
C10 0.379 1.287 0.397
O11 -0.340 2.230 -0.244
H12 -3.338 -2.105 -1.973
H13 -3.166 -0.236 -2.313
H14 -4.379 -0.945 -1.107
H15 -1.504 0.606 -1.135
H16 -0.956 0.042 1.425
H17 0.206 -2.003 1.040
H18 1.018 -1.225 -0.289
H19 2.669 -0.765 1.494
H20 1.350 -0.383 2.560
H21 1.623 1.911 1.731
H22 2.697 0.664 -1.430
H23 4.181 1.141 0.295
H24 2.931 2.962 -0.676

Relaxed:
atom x y z
C1 -3.434 -1.112 -1.620
C2 -2.387 -1.154 -0.536
O3 -2.383 -2.006 0.337
N4 -1.431 -0.187 -0.595
C5 -0.493 -0.030 0.478
C6 0.643 -1.042 0.592
C7 1.647 -0.304 1.487
C8 1.607 1.153 0.978
Si9 2.943 1.515 -0.305
C10 0.243 1.293 0.346
O11 -0.192 2.257 -0.243
H12 -3.479 -2.087 -2.099
H13 -3.239 -0.347 -2.369
H14 -4.400 -0.923 -1.157
H15 -1.572 0.620 -1.182
H16 -1.020 -0.012 1.441
H17 0.308 -1.990 0.999
H18 1.067 -1.217 -0.400
H19 2.641 -0.747 1.445
H20 1.317 -0.350 2.527
H21 1.722 1.902 1.764
H22 2.774 0.597 -1.449
H23 4.254 1.262 0.324
H24 2.860 2.910 -0.766

COCCC(=O)O/N=C\C(C)C

7.8 kcal/mol higher:
atom x y z
C1 -2.233 -4.097 -0.291
O2 -1.395 -3.002 0.083
C3 -0.034 -3.308 -0.157
C4 0.759 -2.030 0.083
C5 0.525 -1.059 -1.003
O6 0.338 -1.356 -2.176
O7 0.558 0.184 -0.531
N8 0.554 1.204 -1.515
C9 0.351 2.361 -1.043
C10 0.219 2.697 0.427
C11 1.583 2.704 1.098
C12 -0.510 4.005 0.606
H13 -2.015 -4.973 0.355
H14 -2.130 -4.369 -1.321
H15 -3.246 -3.769 -0.109
H16 0.301 -4.084 0.584
H17 0.139 -3.682 -1.132
H18 0.522 -1.595 1.026
H19 1.860 -2.264 0.101
H20 0.364 3.148 -1.744
H21 -0.337 1.914 0.908
H22 2.110 1.789 1.022
H23 2.192 3.497 0.673
H24 1.469 2.959 2.175
H25 -1.477 3.989 0.092
H26 0.092 4.817 0.116
H27 -0.587 4.275 1.637

Relaxed:
atom x y z
C1 -2.225 -4.082 -0.271
O2 -1.393 -2.996 0.065
C3 -0.032 -3.311 -0.122
C4 0.761 -2.045 0.093
C5 0.529 -1.063 -1.030
O6 0.360 -1.344 -2.177
O7 0.577 0.207 -0.525
N8 0.545 1.196 -1.546
C9 0.385 2.345 -1.014
C10 0.226 2.690 0.437
C11 1.597 2.733 1.113
C12 -0.504 4.020 0.579
H13 -1.997 -4.959 0.343
H14 -2.110 -4.351 -1.325
H15 -3.251 -3.775 -0.089
H16 0.281 -4.081 0.593
H17 0.135 -3.688 -1.136
H18 0.507 -1.591 1.048
H19 1.829 -2.273 0.101
H20 0.387 3.144 -1.749
H21 -0.361 1.898 0.902
H22 2.105 1.775 1.023
H23 2.226 3.500 0.660
H24 1.486 2.970 2.171
H25 -1.486 3.988 0.109
H26 0.069 4.824 0.115
H27 -0.639 4.270 1.631

N#CCc1ccnc(Oc2ccccc2)n1

162.8 kcal/mol higher:
atom x y z
N1 4.104 -3.220 1.257
C2 3.273 -2.619 1.040
C3 1.872 -2.145 0.512
C4 1.962 -0.515 0.594
C5 3.067 0.099 1.048
C6 2.934 1.433 1.023
N7 1.689 2.130 0.707
C8 0.792 1.306 0.323
O9 -0.346 1.856 0.016
C10 -1.397 1.242 -0.436
C11 -2.587 0.772 0.357
C12 -3.537 0.225 -0.020
C13 -3.788 -0.138 -1.321
C14 -2.699 0.118 -2.196
C15 -1.575 0.905 -1.829
N16 0.923 -0.024 0.254
H17 0.982 -2.530 1.279
H18 1.522 -2.358 -0.334
H19 3.995 -0.234 1.342
H20 3.602 2.176 1.326
H21 -2.339 1.077 1.525
H22 -4.386 -0.155 0.743
H23 -4.514 -0.756 -1.737
H24 -2.929 -0.009 -3.181
H25 -0.816 1.345 -2.442

Relaxed:
atom x y z
N1 4.170 -3.180 1.241
C2 3.157 -2.709 0.945
C3 1.890 -2.085 0.576
C4 1.916 -0.578 0.650
C5 3.020 0.158 1.035
C6 2.858 1.540 1.051
N7 1.723 2.143 0.719
C8 0.735 1.323 0.361
O9 -0.398 1.963 0.030
C10 -1.470 1.195 -0.417
C11 -2.449 0.821 0.487
C12 -3.558 0.118 0.025
C13 -3.675 -0.195 -1.325
C14 -2.683 0.198 -2.218
C15 -1.572 0.901 -1.766
N16 0.759 0.000 0.307
H17 1.102 -2.454 1.232
H18 1.621 -2.384 -0.436
H19 3.954 -0.309 1.308
H20 3.673 2.189 1.341
H21 -2.339 1.079 1.530
H22 -4.330 -0.178 0.720
H23 -4.537 -0.740 -1.681
H24 -2.775 -0.038 -3.268
H25 -0.793 1.221 -2.442

C=C[C@H](N/C=C\C(C)=O)c1ccc(F)cc1

Relaxed:
atom x y z
C1 -3.143 0.378 -1.183
C2 -2.447 0.997 -0.233
C3 -1.325 0.386 0.568
N4 -0.154 1.229 0.418
C5 0.839 1.238 1.323
C6 2.080 1.764 1.120
C7 2.483 2.299 -0.159
C8 3.894 2.821 -0.279
O9 1.724 2.339 -1.132
C10 -1.060 -1.066 0.226
C11 -1.809 -2.066 0.841
C12 -1.617 -3.405 0.523
C13 -0.659 -3.723 -0.423
F14 -0.463 -5.014 -0.735
C15 0.105 -2.759 -1.052
C16 -0.102 -1.424 -0.719
H17 -3.928 0.896 -1.714
H18 -2.950 -0.651 -1.451
H19 -2.659 2.032 0.010
H20 -1.610 0.431 1.626
H21 0.104 1.593 -0.494
H22 0.592 0.791 2.280
H23 2.786 1.753 1.937
H24 4.608 2.087 0.094
H25 4.003 3.720 0.328
H26 4.108 3.057 -1.316
H27 -2.556 -1.797 1.577
H28 -2.188 -4.191 0.995
H29 0.847 -3.052 -1.780
H30 0.499 -0.660 -1.196

233.9 kcal/mol higher:
atom x y z
C1 -2.998 0.326 -1.161
C2 -2.437 0.983 -0.159
C3 -1.435 0.436 0.641
N4 -0.117 1.229 0.344
C5 0.809 1.127 1.399
C6 1.994 1.735 1.135
C7 2.401 2.265 -0.285
C8 3.849 2.905 -0.360
O9 1.722 2.463 -1.082
C10 -1.134 -1.216 0.183
C11 -1.784 -2.197 0.835
C12 -1.542 -3.265 0.481
C13 -0.698 -3.816 -0.379
F14 -0.398 -4.857 -0.811
C15 0.156 -2.732 -1.035
C16 -0.036 -1.514 -0.651
H17 -3.908 0.849 -1.650
H18 -2.971 -0.755 -1.469
H19 -2.487 1.917 0.154
H20 -1.557 0.392 1.731
H21 0.002 1.530 -0.511
H22 0.585 0.773 2.208
H23 2.734 1.758 1.913
H24 4.633 2.052 0.156
H25 3.946 3.742 0.307
H26 4.161 3.028 -1.376
H27 -2.666 -1.734 1.540
H28 -2.188 -4.105 0.948
H29 0.817 -2.968 -1.810
H30 0.447 -0.709 -1.171